Conformers (calculated, gas phase, atoms numbered as in the SMILES, hydrogens last, from a machine-learned potential, ±0.4 kJ/mol)

**C=C[C@H]1CC[C@H]2NCCCC[C@H]2C1**

conformer: shape | relative energy (kJ/mol)
1: C1-C2-C3-C4 120°; C2 on C3 equatorial; N7 on C6 axial; C11 on C12 equatorial | 0.0
2: C1-C2-C3-C4 -3°; C2 on C3 equatorial; N7 on C6 axial; C11 on C12 equatorial | 1.8
3: C1-C2-C3-C4 -119°; C2 on C3 equatorial; N7 on C6 axial; C11 on C12 equatorial | 1.9
4: C1-C2-C3-C4 120°; C2 on C3 equatorial; N7 on C6 axial; C11 on C12 equatorial | 5.2
5: C1-C2-C3-C4 -4°; C2 on C3 equatorial; N7 on C6 axial; C11 on C12 equatorial | 6.4

**C=C[C@H]1CC[C@H]2NCCCC[C@@H]2C1**

1: C1-C2-C3-C4 10°; C2 on C3 axial; N7 on C6 equatorial; C11 on C12 equatorial | 0.0
2: C1-C2-C3-C4 116° | 13.8
3: C1-C2-C3-C4 9°; C2 on C3 axial; N7 on C6 equatorial; C11 on C12 equatorial | 15.2
4: C1-C2-C3-C4 -134°; C2 on C3 axial; N7 on C6 equatorial; C11 on C12 equatorial | 15.3
5: C1-C2-C3-C4 -121° | 15.9

**C=C[C@H]1CC[C@@H]2NCCCC[C@H]2C1**

1: C1-C2-C3-C4 118°; C2 on C3 equatorial; N7 on C6 equatorial; C11 on C12 equatorial | 0.0
2: C1-C2-C3-C4 -123°; C2 on C3 equatorial; N7 on C6 equatorial; C11 on C12 equatorial | 1.6
3: C1-C2-C3-C4 -1°; C2 on C3 equatorial; N7 on C6 equatorial; C11 on C12 equatorial | 1.6
4: C1-C2-C3-C4 120°; C2 on C3 equatorial; N7 on C6 equatorial; C11 on C12 equatorial | 6.3
5: C1-C2-C3-C4 -3°; C2 on C3 equatorial; N7 on C6 equatorial; C11 on C12 equatorial | 6.6

**C=C[C@H]1CC[C@@H]2NCCCC[C@@H]2C1**

1: C1-C2-C3-C4 120°; C2 on C3 equatorial; N7 on C6 equatorial; C11 on C12 axial | 0.0
2: C1-C2-C3-C4 115° | 10.0
3: C1-C2-C3-C4 3° | 11.6
4: C1-C2-C3-C4 -120° | 12.2
5: C1-C2-C3-C4 117° | 26.7

**C=C[C@H]1CC[C@H]2SOC[C@@]12N(C=C)CN1CCC[C@H]1NN**

1: C1-C2-C3-C4 5°; C9-C10-N11-C12 -45°; C10-N11-C12-C13 -168°; C10-N11-C14-N15 -91°; N11-C14-N15-C16 -67° | 0.0
2: C1-C2-C3-C4 124°; C9-C10-N11-C12 -166°; C10-N11-C12-C13 -173°; C10-N11-C14-N15 -89°; N11-C14-N15-C16 -46° | 12.5
3: C1-C2-C3-C4 135°; C9-C10-N11-C12 -171°; C10-N11-C12-C13 7°; C10-N11-C14-N15 -142°; N11-C14-N15-C16 -173° | 13.2
4: C1-C2-C3-C4 -11°; C9-C10-N11-C12 -72°; C10-N11-C12-C13 177°; C10-N11-C14-N15 89°; N11-C14-N15-C16 58° | 17.2
5: C1-C2-C3-C4 -1°; C9-C10-N11-C12 -174°; C10-N11-C12-C13 7°; C10-N11-C14-N15 -76°; N11-C14-N15-C16 176° | 18.0

**C=C[C@H]1CC[C@H]2SOC[C@@]12N(C=C)CN1CCC[C@@H]1NN**

1: C1-C2-C3-C4 112°; C9-C10-N11-C12 72°; C10-N11-C12-C13 -166°; C10-N11-C14-N15 -96°; N11-C14-N15-C16 177° | 0.0
2: C1-C2-C3-C4 140°; C9-C10-N11-C12 177°; C10-N11-C12-C13 -173°; C10-N11-C14-N15 -114°; N11-C14-N15-C16 65° | 6.4
3: C1-C2-C3-C4 5°; C9-C10-N11-C12 -40°; C10-N11-C12-C13 -167°; C10-N11-C14-N15 -98°; N11-C14-N15-C16 179° | 10.7
4: C1-C2-C3-C4 121°; C9-C10-N11-C12 -165°; C10-N11-C12-C13 -165°; C10-N11-C14-N15 -89°; N11-C14-N15-C16 149° | 14.5
5: C1-C2-C3-C4 4°; C9-C10-N11-C12 180°; C10-N11-C12-C13 179°; C10-N11-C14-N15 -106°; N11-C14-N15-C16 71° | 14.9